**Bonds broken and formed (computed, isolated molecules, 298.15 K, bond dissociation enthalpies in kJ/mol, machine-learned potential, ±2 kJ/mol)**

NS(=O)(=O)CCCO + Br -> NS(=O)(=O)CCCBr + O; broken C-O in NS(=O)(=O)CCCO 403.7, Br-H in Br 364.7; formed C-Br in NS(=O)(=O)CCCBr 298.4, O-H in O 496.4; ΔH 768.4 - 794.8 = -26.4 kJ/mol

NS(=O)(=O)CS + F -> NS(=O)(=O)CF + S; broken C-S in NS(=O)(=O)CS 319.1, F-H in F 570.3; formed C-F in NS(=O)(=O)CF 455.3, S-H in S 380.5; ΔH 889.4 - 835.8 = 53.6 kJ/mol

C#CCNS(=O)(=O)CC + Br -> CBr + C#CCNS(C)(=O)=O; broken C-C in C#CCNS(=O)(=O)CC 389.5, Br-H in Br 364.7; formed C-Br in CBr 293.5, C-H in C#CCNS(C)(=O)=O 434.1; ΔH 754.2 - 727.6 = 26.6 kJ/mol

C#CCNS(=O)(=O)CS + [H][H] -> C#C + CNS(=O)(=O)CS; broken C-C in C#CCNS(=O)(=O)CS 496.8, H-H in [H][H] 435.4; formed C-H in C#C 557.2, C-H in CNS(=O)(=O)CS 400.1; ΔH 932.2 - 957.3 = -25.1 kJ/mol

C#CCS(=O)(=O)NC + CCl -> CCS(=O)(=O)NC + C#CCl; broken C-C in C#CCS(=O)(=O)NC 525.0, C-Cl in CCl 349.7; formed C-C in CCS(=O)(=O)NC 389.5, C-Cl in C#CCl 458.6; ΔH 874.7 - 848.1 = 26.6 kJ/mol

C#CCS(=O)(=O)NCC + [H][H] -> C + C#CCS(=O)(=O)NC; broken C-C in C#CCS(=O)(=O)NCC 365.3, H-H in [H][H] 435.4; formed C-H in C 438.0, C-H in C#CCS(=O)(=O)NC 407.4; ΔH 800.7 - 845.4 = -44.7 kJ/mol